Computed reaction enthalpies from bond strengths (isolated molecules, 298.15 K, bond dissociation enthalpies in kJ/mol, ±2 kJ/mol)

CC(=O)CC1NC1C + chlorine, ClCl → chloromethane, CCl + CC(=O)CC1NC1Cl
Broken: C-C in CC(=O)CC1NC1C 402, Cl-Cl in chlorine, ClCl 242
Formed: C-Cl in chloromethane, CCl 350, C-Cl in CC(=O)CC1NC1Cl 373
ΔH = 644 - 723 = -79 kJ/mol